## Electron affinities of radicals (computed, gas phase, 298.15 K, ±0.03 eV)

radical                                  anion                                     electron affinity (eV)
O=S(=O)(c1ccncn1)C12CCCC[N]C1c1ccccc1O2  O=S(=O)(c1ccncn1)C12CCCC[N-]C1c1ccccc1O2  1.724